**Isomers, calculated (isolated molecules, 298.15 K)**

C10H15N3OS2 (±0.011 eV)

| isomer | relative enthalpy (eV) |
| --- | --- |
| CC(=O)N(c1ncns1)[C@H]1CCCS[C@@H]1C | 0.000 |
| CC(=O)N(c1ncns1)[C@H]1CCCS[C@H]1C | 0.405 |

C9H10FNO3S (±0.011 eV)

| isomer | relative enthalpy (eV) |
| --- | --- |
| CS(=O)(=O)/C(Cc1ccc(F)cc1)=N/O | 0.000 |
| CS(=O)(=O)/C(Cc1ccc(F)cc1)=N\O | 0.118 |

C7H12O4S (±0.01 eV)

| isomer | relative enthalpy (eV) |
| --- | --- |
| CO[C@H]1CC[C@H](S(C)(=O)=O)C1=O | 0.000 |
| CO[C@H]1CC[C@@H](S(C)(=O)=O)C1=O | 0.051 |

C6H11BO6 (±0.02 eV)

| isomer | relative enthalpy (eV) |
| --- | --- |
| CC(=O)OC(CB(O)O)OC(C)=O | 0.000 |
| COC(=O)C[C@H](OC(C)=O)B(O)O | 0.384 |

C13H16 (±0.01 eV)

| isomer | relative enthalpy (eV) |
| --- | --- |
| Cc1ccc(/C=C/C2CCC2)cc1 | 0.000 |
| Cc1ccc(/C=C\C2CCC2)cc1 | 0.072 |

C5H10N2O2 (±0.018 eV)

| isomer | relative enthalpy (eV) |
| --- | --- |
| CN(C)C(=O)CC(N)=O | 0.000 |
| CN(C)C(=O)C(=O)CN | 1.066 |

C12H14O2S (±0.011 eV)

| isomer | relative enthalpy (eV) |
| --- | --- |
| CC(=O)Cc1cccc(/C=C/[S@](C)=O)c1 | 0.000 |
| CC(=O)Cc1cccc(/C=C\[S@](C)=O)c1 | 0.122 |

C15H15NO (±0.012 eV)

| isomer | relative enthalpy (eV) |
| --- | --- |
| COC/C=C/C=C/C=C/c1ccc(C#N)cc1 | 0.000 |
| COC/C=C/C=C\C=C\c1ccc(C#N)cc1 | 0.080 |
| COC/C=C/C=C/C=C\c1ccc(C#N)cc1 | 0.121 |
| COC/C=C/C=C\C=C/c1ccc(C#N)cc1 | 0.172 |